Computed electron affinities of radicals (gas phase, 298.15 K, ±0.5 kcal/mol)

radical,anion,electron affinity (kcal/mol)
CC(N)(O)[S],CC(N)(O)[S-],58.1
CC(C)c1nc([S])co1,CC(C)c1nc([S-])co1,50.9
COC[CH]C(=O)C(=O)O,COC[CH-]C(=O)C(=O)O,69.8
[NH]C(O)Cc1ccco1,[NH-]C(O)Cc1ccco1,36.8
NC([O])Cc1ccco1,NC([O-])Cc1ccco1,54.6